## Conformers, calculated (isolated molecules, atoms numbered as in the SMILES, hydrogens last, ±0.1 kcal/mol)

### CC(=O)Oc1cccc(S(=O)(=O)NCCO)c1

conformer: shape | relative energy (kcal/mol)
- 1: C1-C2-O4-C5 175°; C2-O4-C5-C6 118°; C8-C9-S10-O11 14°; C9-S10-N13-C14 -54°; S10-N13-C14-C15 -76°; hydrogen bond O16-H···O12 1.90 Å | 0.00
- 2: C1-C2-O4-C5 -179°; C2-O4-C5-C6 -75°; C8-C9-S10-O11 -29°; C9-S10-N13-C14 63°; S10-N13-C14-C15 172° | 1.29
- 3: C1-C2-O4-C5 177°; C2-O4-C5-C6 124°; C8-C9-S10-O11 -19°; C9-S10-N13-C14 56°; S10-N13-C14-C15 75°; hydrogen bond O16-H···O12 1.91 Å | 1.54
- 4: C1-C2-O4-C5 179°; C2-O4-C5-C6 56°; C8-C9-S10-O11 -163°; C9-S10-N13-C14 64°; S10-N13-C14-C15 173° | 1.58
- 5: C1-C2-O4-C5 -179°; C2-O4-C5-C6 -56°; C8-C9-S10-O11 154°; C9-S10-N13-C14 64°; S10-N13-C14-C15 174° | 1.59

### CC(=O)Oc1cccc(S(=O)(=O)NCF)c1

- 1: C1-C2-O4-C5 178°; C2-O4-C5-C6 128°; C8-C9-S10-O11 156°; C9-S10-N13-C14 78°; S10-N13-C14-F15 -78° | 0.00
- 2: C1-C2-O4-C5 179°; C2-O4-C5-C6 -55°; C8-C9-S10-O11 24°; C9-S10-N13-C14 -75°; S10-N13-C14-F15 80° | 0.48
- 3: C1-C2-O4-C5 -179°; C2-O4-C5-C6 -58°; C8-C9-S10-O11 -162°; C9-S10-N13-C14 -78°; S10-N13-C14-F15 79° | 0.48
- 4: C1-C2-O4-C5 179°; C2-O4-C5-C6 59°; C8-C9-S10-O11 -159°; C9-S10-N13-C14 -77°; S10-N13-C14-F15 79° | 0.52

### CC(=O)c1cccc(S(=O)(=O)NCBr)c1

- 1: C1-C2-C4-C5 179°; C7-C8-S9-O10 26°; C8-S9-N12-C13 -78°; S9-N12-C13-Br14 85° | 0.00
- 2: C1-C2-C4-C5 180°; C7-C8-S9-O10 -149°; C8-S9-N12-C13 -72°; S9-N12-C13-Br14 87° | 0.48
- 3: C1-C2-C4-C5 -180°; C7-C8-S9-O10 -147°; C8-S9-N12-C13 -70°; S9-N12-C13-Br14 86° | 0.50
- 4: C1-C2-C4-C5 -1°; C7-C8-S9-O10 146°; C8-S9-N12-C13 -112°; S9-N12-C13-Br14 -84° | 3.72

### CC(=O)c1cccc(S(=O)(=O)NCC(F)(F)F)c1

- 1: C1-C2-C4-C5 179°; C7-C8-S9-O10 -13°; C8-S9-N12-C13 -83°; S9-N12-C13-C14 107°; N12-C13-C14-F15 176° | 0.00
- 2: C1-C2-C4-C5 1°; C7-C8-S9-O10 -8°; C8-S9-N12-C13 -82°; S9-N12-C13-C14 104°; N12-C13-C14-F15 175° | 0.31
- 3: C1-C2-C4-C5 0°; C7-C8-S9-O10 -31°; C8-S9-N12-C13 81°; S9-N12-C13-C14 -107°; N12-C13-C14-F15 64° | 0.44
- 4: C1-C2-C4-C5 -179°; C7-C8-S9-O10 46°; C8-S9-N12-C13 -83°; S9-N12-C13-C14 158°; N12-C13-C14-F15 -63° | 0.63